Electron affinities of radicals (computed, gas phase, 298.15 K, ±0.02 eV)

{"radical": "[C]#Cc1cnc(S)cn1", "anion": "[C-]#Cc1cnc(S)cn1", "electron_affinity_ev": 3.616}
{"radical": "C#Cc1cnc([S])cn1", "anion": "C#Cc1cnc([S-])cn1", "electron_affinity_ev": 3.111}
{"radical": "[C]#Cc1cnccn1", "anion": "[C-]#Cc1cnccn1", "electron_affinity_ev": 3.651}
{"radical": "[CH2]C(=O)c1cnccn1", "anion": "[CH2-]C(=O)c1cnccn1", "electron_affinity_ev": 2.252}